# Acidities (computed, isolated molecules, 298.15 K, machine-learned potential, ±0.5 kcal/mol)

## NCc1cccc(OC[N+](=O)[O-])c1

ion formed	atom	deprotonation enthalpy (kcal/mol)
NCc1cccc(O[CH-][N+](=O)[O-])c1	C	351.3
[NH-]Cc1cccc(OC[N+](=O)[O-])c1	N	383.3

## FC(F)C1CC2CCC2N1

ion formed	atom	deprotonation enthalpy (kcal/mol)
FC(F)C1CC2CCC2[N-]1	N	378.5

## CC(=O)NC(N)C(=O)OCN

ion formed	atom	deprotonation enthalpy (kcal/mol)
CC(=O)[N-]C(N)C(=O)OCN	N	350.4
CC(=O)N[C-](N)C(=O)OCN	C	357.2
[CH2-]C(=O)NC(N)C(=O)OCN	C	366.0
CC(=O)NC([NH-])C(=O)OCN	N	375.2